## Computed deprotonation enthalpies (isolated molecules, 298.15 K, ±1.9 kJ/mol)

### Oc1ccc(Cl)o1

ion formed: atom; deprotonation enthalpy (kJ/mol)
[O-]c1ccc(Cl)o1: O; 1393

### CC(C#N)C=O

C[C-](C#N)C=O: C; 1398

### OCCC1CCC1F

[O-]CCC1CCC1F: O; 1552

### C#Cc1cnccc1C=C

[C-]#Cc1cnccc1C=C: C; 1524